## Calculated electron affinities of radicals (isolated molecules, 298.15 K, ±0.5 kcal/mol)

radical,anion,electron affinity (kcal/mol)
[CH2]C(=O)Oc1nc(CO)c[nH]1,[CH2-]C(=O)Oc1nc(CO)c[nH]1,62.5
CC(=O)Oc1nc(C[O])c[nH]1,CC(=O)Oc1nc(C[O-])c[nH]1,45.2
CC(=O)OC1=NC(CO)=C[N]1,CC(=O)Oc1nc(CO)c[n-]1,71.6
[CH2]C(=O)Oc1nc(Cc2ccccc2)c[nH]1,[CH2-]C(=O)Oc1nc(Cc2ccccc2)c[nH]1,60.5
CC(=O)OC1=NC(Cc2ccccc2)=C[N]1,CC(=O)Oc1nc(Cc2ccccc2)c[n-]1,68.5
[CH2]C(=O)Oc1nc(Cl)c[nH]1,[CH2-]C(=O)Oc1nc(Cl)c[nH]1,63.7
CC(=O)OC1=NC(Cl)=C[N]1,CC(=O)Oc1nc(Cl)c[n-]1,75.0
[CH2]C(=O)Oc1nc(F)c[nH]1,[CH2-]C(=O)Oc1nc(F)c[nH]1,62.6
CC(=O)OC1=NC(F)=C[N]1,CC(=O)Oc1nc(F)c[n-]1,65.9
[CH2]C(=O)Oc1nc(O)c[nH]1,[CH2-]C(=O)Oc1nc(O)c[nH]1,60.0
CC(=O)Oc1nc([O])c[nH]1,CC(=O)Oc1nc([O-])c[nH]1,42.3
CC(=O)OC1=NC(O)=C[N]1,CC(=O)Oc1nc(O)c[n-]1,56.0
[CH2]C(=O)c1c[nH]c(Br)n1,[CH2-]C(=O)c1c[nH]c(Br)n1,45.1
CC(=O)C1=C[N]C(Br)=N1,CC(=O)c1c[n-]c(Br)n1,81.2
[CH2]C(=O)c1c[nH]c(C#N)n1,[CH2-]C(=O)c1c[nH]c(C#N)n1,51.2
CC(=O)C1=C[N]C(C#N)=N1,CC(=O)c1c[n-]c(C#N)n1,92.8
[CH2]C(=O)c1c[nH]c(C(=O)O)n1,[CH2-]C(=O)c1c[nH]c(C(=O)O)n1,52.6
CC(=O)C1=C[N]C(C(=O)O)=N1,CC(=O)c1c[n-]c(C(=O)O)n1,94.4
CC(=O)c1c[nH]c(C([O])=O)n1,CC(=O)c1c[nH]c(C(=O)[O-])n1,97.3
[CH2]C(=O)c1c[nH]c(C(C)C)n1,[CH2-]C(=O)c1c[nH]c(C(C)C)n1,39.0
CC(=O)C1=C[N]C(C(C)C)=N1,CC(=O)c1c[n-]c(C(C)C)n1,71.8
[CH2]C(=O)c1c[nH]c(C(F)(F)F)n1,[CH2-]C(=O)c1c[nH]c(C(F)(F)F)n1,47.8
CC(=O)C1=C[N]C(C(F)(F)F)=N1,CC(=O)c1c[n-]c(C(F)(F)F)n1,90.0
[CH2]C(=O)c1c[nH]c(C(N)=O)n1,[CH2-]C(=O)c1c[nH]c(C(N)=O)n1,47.1
CC(=O)C1=C[N]C(C(N)=O)=N1,CC(=O)c1c[n-]c(C(N)=O)n1,85.1
CC(=O)c1c[nH]c(C([NH])=O)n1,CC(=O)c1c[nH]c(C([NH-])=O)n1,81.5
[CH2]C(=O)c1c[nH]c(C)n1,[CH2-]C(=O)c1c[nH]c(C)n1,38.4
CC(=O)C1=C[N]C(C)=N1,CC(=O)c1c[n-]c(C)n1,70.4